## Geometry and vibrations, computed (isolated molecules, Å, at the energy minimum)

### COC(=O)[C@H]1CCC[C@@H]1C(F)(F)F, C8H11F3O2

Harmonic vibrations (cm^-1): 21, 39, 66, 116, 138, 160, 168, 207, 263, 289, 306, 357, 368, 451, 514, 552, 582, 639, 689, 714, 781, 855, 862, 892, 932, 945, 956, 963, 1034, 1053, 1108, 1110, 1138, 1186, 1188, 1200, 1212, 1217, 1238, 1258, 1283, 1298, 1312, 1338, 1354, 1362, 1390, 1442, 1481, 1497, 1498, 1500, 1508, 1517, 1788, 3054, 3058, 3061, 3067, 3100, 3109, 3113, 3120, 3131, 3149, 3182
Zero-point energy: 119.3 kcal/mol
Entropy at 298.15 K (vibrations below 60 cm^-1 counted as 60): 466.6 J/(mol K)
Rotational constants (GHz): 1.252, 0.537, 0.454

24
COC(=O)[C@H]1CCC[C@@H]1C(F)(F)F
C -0.459 -1.218 -0.516
H -1.251 -3.310 -1.870
H -2.888 -3.218 -1.160
H -1.424 -0.293 1.698
C 0.980 0.846 -0.393
C 1.479 1.275 0.998
H -1.476 -3.616 -0.141
H 1.026 -0.586 1.996
H 0.641 0.833 2.975
H -1.193 1.436 1.447
O 0.500 -1.950 -0.541
O -1.713 -1.638 -0.731
F 0.571 1.578 -2.593
H 1.632 0.078 -0.808
C 0.971 1.979 -1.378
H 1.265 2.333 1.158
F 2.186 2.521 -1.520
H -1.183 0.744 -0.809
C -0.432 0.256 -0.192
F 0.142 2.970 -1.006
C 0.644 0.436 1.962
C -1.832 -3.042 -0.992
C -0.735 0.456 1.311
H 2.551 1.131 1.106

### COC(=O)[C@H]1CCC[C@H]1CO, C8H14O3

Harmonic vibrations (cm^-1): 32, 64, 131, 157, 168, 193, 232, 254, 277, 319, 372, 378, 510, 573, 598, 668, 714, 779, 807, 860, 887, 922, 934, 958, 988, 1009, 1035, 1057, 1075, 1109, 1148, 1180, 1185, 1204, 1214, 1235, 1241, 1269, 1303, 1316, 1335, 1343, 1349, 1374, 1407, 1415, 1453, 1481, 1492, 1497, 1498, 1507, 1510, 1515, 1765, 3003, 3040, 3047, 3060, 3064, 3069, 3077, 3080, 3105, 3114, 3121, 3152, 3184, 3744
Zero-point energy: 137.5 kcal/mol
Entropy at 298.15 K (vibrations below 60 cm^-1 counted as 60): 431.7 J/(mol K)
Rotational constants (GHz): 1.781, 0.809, 0.682

25
COC(=O)[C@H]1CCC[C@H]1CO
H -0.361 3.776 -0.482
C -1.371 3.378 -0.446
C 0.794 -2.057 0.819
H -1.767 3.319 -1.456
H -1.275 -2.704 0.930
H 0.990 -2.540 1.775
H -0.386 -3.459 -0.390
C -0.662 -0.168 0.227
H -0.258 -1.284 -1.573
O 2.235 -0.132 -0.894
C -0.643 1.160 -0.477
H 1.600 0.335 -1.450
C -0.914 -1.354 -0.705
H 2.766 -0.121 1.049
H 1.629 -2.272 0.153
C 0.669 -0.521 0.965
O -1.372 2.080 0.164
C -0.508 -2.534 0.171
H 0.563 -0.236 2.014
O -0.041 1.405 -1.500
H 1.809 1.275 0.564
H -1.945 -1.400 -1.053
H -1.459 -0.128 0.968
H -2.005 3.993 0.181
C 1.914 0.191 0.443

### COC(=O)[C@H]1CCC[C@@H]1CO, C8H14O3

Harmonic vibrations (cm^-1): 5, 65, 112, 139, 156, 163, 209, 216, 288, 330, 359, 408, 434, 476, 528, 613, 688, 785, 805, 870, 888, 928, 941, 981, 1010, 1016, 1056, 1070, 1104, 1115, 1155, 1180, 1186, 1204, 1218, 1239, 1253, 1275, 1300, 1309, 1330, 1337, 1346, 1358, 1386, 1416, 1450, 1481, 1497, 1497, 1499, 1508, 1517, 1527, 1768, 3003, 3028, 3037, 3043, 3046, 3055, 3063, 3067, 3095, 3112, 3123, 3150, 3181, 3775
Zero-point energy: 136.9 kcal/mol
Entropy at 298.15 K (vibrations below 60 cm^-1 counted as 60): 440.5 J/(mol K)
Rotational constants (GHz): 1.526, 0.868, 0.606

25
COC(=O)[C@H]1CCC[C@@H]1CO
C -0.309 1.430 -0.818
H -0.478 0.624 -2.800
O -1.616 0.815 1.675
C 1.411 0.105 -1.870
H 1.737 -0.397 0.222
O 0.361 -2.746 0.431
H 0.358 2.100 -0.268
O 0.191 -0.406 2.178
H 1.869 -2.516 -0.972
C 0.998 -0.601 -0.556
H -1.066 1.382 3.596
C 0.285 1.102 -2.183
H 1.558 -0.611 -2.679
C -0.326 0.055 -0.139
C -1.885 0.887 3.081
H -1.291 1.894 -0.860
H -2.799 1.463 3.172
H 2.355 0.631 -1.733
H -2.015 -0.110 3.491
H 0.209 -2.336 -1.543
H -1.164 -0.521 -0.542
C 0.887 -2.105 -0.716
H 0.637 1.981 -2.720
H 0.618 -2.231 1.203
C -0.525 0.111 1.351

### COC(=O)[C@H]1CCC[C@H]1OC, C8H14O3

Harmonic vibrations (cm^-1): 21, 49, 72, 104, 132, 158, 176, 187, 225, 314, 336, 346, 417, 494, 575, 669, 741, 777, 822, 844, 884, 912, 948, 968, 1009, 1028, 1053, 1076, 1134, 1157, 1183, 1185, 1186, 1213, 1222, 1227, 1241, 1259, 1296, 1310, 1318, 1340, 1353, 1394, 1398, 1478, 1478, 1489, 1496, 1498, 1505, 1510, 1516, 1521, 1803, 3000, 3032, 3049, 3058, 3061, 3063, 3071, 3083, 3104, 3116, 3137, 3141, 3144, 3176
Zero-point energy: 136.2 kcal/mol
Entropy at 298.15 K (vibrations below 60 cm^-1 counted as 60): 453.1 J/(mol K)
Rotational constants (GHz): 1.658, 0.852, 0.667

25
COC(=O)[C@H]1CCC[C@H]1OC
H 1.578 -1.184 -0.153
C -0.476 -1.624 -0.280
H 1.381 2.559 0.180
H -1.554 -3.834 0.614
H 2.536 1.234 0.139
O -0.803 1.017 0.325
H -1.523 -3.237 2.297
C 1.530 1.535 -0.159
C 0.533 0.562 0.457
H 0.597 2.075 -2.037
C 0.668 -0.660 -0.452
H 1.475 -0.688 -2.473
H 0.738 0.328 1.506
C 0.807 -0.081 -1.865
H -2.570 -2.460 1.076
O -0.537 -2.063 0.991
H -0.564 2.888 1.207
H -1.021 1.568 2.307
C 1.332 1.361 -1.673
H 2.256 1.539 -2.220
C -1.155 1.973 1.299
C -1.621 -2.958 1.254
O -1.238 -1.982 -1.139
H -0.166 -0.085 -2.350
H -2.202 2.215 1.146

### COC(=O)[C@H]1CCC[C@@H]1SC, C8H14O2S

Harmonic vibrations (cm^-1): 8, 34, 82, 112, 141, 153, 170, 206, 229, 246, 279, 328, 362, 418, 502, 600, 719, 740, 746, 781, 856, 901, 923, 934, 956, 974, 978, 997, 1050, 1054, 1097, 1114, 1150, 1185, 1192, 1213, 1229, 1257, 1277, 1302, 1322, 1337, 1341, 1351, 1359, 1409, 1476, 1479, 1494, 1494, 1497, 1498, 1508, 1516, 1787, 3040, 3045, 3053, 3062, 3065, 3071, 3082, 3102, 3111, 3120, 3126, 3144, 3147, 3180
Zero-point energy: 134.0 kcal/mol
Entropy at 298.15 K (vibrations below 60 cm^-1 counted as 60): 462.5 J/(mol K)
Rotational constants (GHz): 1.218, 0.779, 0.539

25
COC(=O)[C@H]1CCC[C@@H]1SC
H -1.509 -0.873 0.477
C -0.082 -2.522 0.580
S -1.078 -1.522 -1.773
H 0.597 -0.434 2.272
H 1.178 -0.198 -0.709
H 0.290 3.747 0.914
H -0.766 -2.858 1.358
H -2.115 0.017 -3.230
H -2.500 0.410 -1.544
H -0.009 -3.324 -0.154
H 1.515 -2.720 2.079
C 1.214 -0.657 1.400
C -0.622 -1.217 -0.054
C -0.035 1.227 0.304
O 0.755 2.129 -0.303
C 1.290 -2.163 1.171
H 1.082 4.086 -0.651
H -0.645 3.636 -0.584
C -1.709 0.104 -2.225
H 2.077 -2.379 0.447
H -0.917 0.850 -2.233
C 0.490 -0.172 0.136
O -1.022 1.528 0.928
H 2.185 -0.183 1.533
C 0.336 3.489 -0.140